# Computed tautomers (isolated molecules, 298.15 K, from a machine-learned potential, ±0.03 eV)

tautomer A: tautomer B; ΔH (A to B) (eV); ΔG (A to B) (eV); B at equilibrium (%)
N#Cc1ccc(C(N)(O)CC(=N)O)cc1: N#Cc1ccc(C(N)(O)CC(N)=O)cc1; -0.613; -0.632; >99
N#Cc1ccc(C(N)(O)C=C(N)O)cc1: N#Cc1ccc(C(N)(O)CC(N)=O)cc1; -0.953; -0.969; >99
N=C(O)C(N)(O)C[SiH3]: NC(=O)C(N)(O)C[SiH3]; -0.545; -0.561; >99
NC(O)(C=C(O)O)Cc1ccco1: NC(O)(CC(=O)O)Cc1ccco1; -0.893; -0.910; >99